Conformers, calculated (isolated molecules, atoms numbered as in the SMILES, hydrogens last, from a machine-learned potential, ±0.4 kJ/mol)

C=C[C@H](O/C=C\Oc1ccccc1)C(N)=O:

conformer,shape,relative energy (kJ/mol)
1,C1-C2-C3-O4 -4°; C2-C3-O4-C5 156°; C3-O4-C5-C6 135°; C5-C6-O7-C8 139°; C6-O7-C8-C9 -23°,0.00
2,C1-C2-C3-O4 4°; C2-C3-O4-C5 82°; C3-O4-C5-C6 -148°; C5-C6-O7-C8 139°; C6-O7-C8-C9 160°,2.54
3,C1-C2-C3-O4 -4°; C2-C3-O4-C5 153°; C3-O4-C5-C6 21°; C5-C6-O7-C8 -130°; C6-O7-C8-C9 -176°,2.70
4,C1-C2-C3-O4 -1°; C2-C3-O4-C5 161°; C3-O4-C5-C6 141°; C5-C6-O7-C8 64°; C6-O7-C8-C9 -168°,3.63

C=C[C@H](O/C=C/Oc1ccccc1)[C@@H]1CO1:

conformer,shape,relative energy (kJ/mol)
1,C1-C2-C3-O4 -129°; C2-C3-O4-C5 165°; C3-O4-C5-C6 -1°; C5-C6-O7-C8 -136°; C6-O7-C8-C9 12°,0.00
2,C1-C2-C3-O4 -121°; C2-C3-O4-C5 72°; C3-O4-C5-C6 152°; C5-C6-O7-C8 138°; C6-O7-C8-C9 165°,5.28
3,C1-C2-C3-O4 -122°; C2-C3-O4-C5 70°; C3-O4-C5-C6 -148°; C5-C6-O7-C8 -137°; C6-O7-C8-C9 20°,5.31
4,C1-C2-C3-O4 -129°; C2-C3-O4-C5 168°; C3-O4-C5-C6 -169°; C5-C6-O7-C8 -135°; C6-O7-C8-C9 16°,5.82

C=C[C@H](O/C=C\Oc1ccccc1)[C@H]1CO1:

conformer,shape,relative energy (kJ/mol)
1,C1-C2-C3-O4 -129°; C2-C3-O4-C5 63°; C3-O4-C5-C6 28°; C5-C6-O7-C8 -144°; C6-O7-C8-C9 -160°,0.00
2,C1-C2-C3-O4 11°; C2-C3-O4-C5 73°; C3-O4-C5-C6 3°; C5-C6-O7-C8 -134°; C6-O7-C8-C9 20°,1.67
3,C1-C2-C3-O4 -127°; C2-C3-O4-C5 64°; C3-O4-C5-C6 139°; C5-C6-O7-C8 -58°; C6-O7-C8-C9 151°,4.46
4,C1-C2-C3-O4 1°; C2-C3-O4-C5 164°; C3-O4-C5-C6 160°; C5-C6-O7-C8 -148°; C6-O7-C8-C9 24°,4.57
5,C1-C2-C3-O4 -123°; C2-C3-O4-C5 69°; C3-O4-C5-C6 164°; C5-C6-O7-C8 149°; C6-O7-C8-C9 -23°,5.96

C=C[C@H](O/C=C\Oc1ccccc1)[C@@H]1CO1:

conformer,shape,relative energy (kJ/mol)
1,C1-C2-C3-O4 7°; C2-C3-O4-C5 167°; C3-O4-C5-C6 157°; C5-C6-O7-C8 -59°; C6-O7-C8-C9 160°,0.00
2,C1-C2-C3-O4 8°; C2-C3-O4-C5 176°; C3-O4-C5-C6 -173°; C5-C6-O7-C8 -51°; C6-O7-C8-C9 -26°,0.65
3,C1-C2-C3-O4 8°; C2-C3-O4-C5 81°; C3-O4-C5-C6 -144°; C5-C6-O7-C8 -148°; C6-O7-C8-C9 -157°,2.49
4,C1-C2-C3-O4 4°; C2-C3-O4-C5 80°; C3-O4-C5-C6 -160°; C5-C6-O7-C8 -147°; C6-O7-C8-C9 -159°,2.72
5,C1-C2-C3-O4 -4°; C2-C3-O4-C5 157°; C3-O4-C5-C6 169°; C5-C6-O7-C8 57°; C6-O7-C8-C9 21°,6.26

C=C[C@H](O/C=C\Oc1ccccc1)OC(C)=O:

conformer,shape,relative energy (kJ/mol)
1,C1-C2-C3-O4 -135°; C2-C3-O4-C5 169°; C3-O4-C5-C6 0°; C5-C6-O7-C8 127°; C6-O7-C8-C9 -12°,0.00
2,C1-C2-C3-O4 -136°; C2-C3-O4-C5 171°; C3-O4-C5-C6 -3°; C5-C6-O7-C8 -133°; C6-O7-C8-C9 -167°,6.30
3,C1-C2-C3-O4 -127°; C2-C3-O4-C5 169°; C3-O4-C5-C6 166°; C5-C6-O7-C8 150°; C6-O7-C8-C9 159°,8.95
4,C1-C2-C3-O4 -136°; C2-C3-O4-C5 169°; C3-O4-C5-C6 167°; C5-C6-O7-C8 -150°; C6-O7-C8-C9 -158°,11.38
5,C1-C2-C3-O4 -16°; C2-C3-O4-C5 -65°; C3-O4-C5-C6 172°; C5-C6-O7-C8 -146°; C6-O7-C8-C9 21°,14.03

C=C[C@H](O/C=C\Oc1ccccc1)[Si](C)(C)C:

conformer,shape,relative energy (kJ/mol)
1,C1-C2-C3-O4 12°; C2-C3-O4-C5 73°; C3-O4-C5-C6 -171°; C5-C6-O7-C8 -56°; C6-O7-C8-C9 -24°,0.00
2,C1-C2-C3-O4 11°; C2-C3-O4-C5 76°; C3-O4-C5-C6 173°; C5-C6-O7-C8 -140°; C6-O7-C8-C9 -161°,2.33
3,C1-C2-C3-O4 -138°; C2-C3-O4-C5 63°; C3-O4-C5-C6 25°; C5-C6-O7-C8 -141°; C6-O7-C8-C9 -161°,2.47
4,C1-C2-C3-O4 -136°; C2-C3-O4-C5 67°; C3-O4-C5-C6 -164°; C5-C6-O7-C8 -53°; C6-O7-C8-C9 156°,3.72
5,C1-C2-C3-O4 -135°; C2-C3-O4-C5 68°; C3-O4-C5-C6 170°; C5-C6-O7-C8 -148°; C6-O7-C8-C9 -159°,5.07